# Calculated enthalpies of homolysis of NC(=O)COC(=O)CCl (isolated molecules, 298.15 K, from a machine-learned potential, ±0.5 kcal/mol)

| bond | radicals formed | enthalpy of homolysis (kcal/mol) |
| --- | --- | --- |
| C-N | amino radical, [NH2] + O=[C]COC(=O)CCl | 100.9 |
| C-C | N[C]=O + [CH2]OC(=O)CCl | 86.5 |
| C-O | [CH2]C(N)=O + [O]C(=O)CCl | 85.8 |
| C-O | NC(=O)C[O] + O=[C]CCl | 96.6 |
| C-C | NC(=O)CO[C]=O + [CH2]Cl | 88.5 |
| C-Cl | [CH2]C(=O)OCC(N)=O + chlorine atom, [Cl] | 76.6 |
| N-H | [NH]C(=O)COC(=O)CCl + hydrogen atom, [H] | 114.0 |
| C-H | NC(=O)[CH]OC(=O)CCl + hydrogen atom, [H] | 93.9 |
| C-H | NC(=O)COC(=O)[CH]Cl + hydrogen atom, [H] | 92.3 |